# Conformers (computed, isolated molecules, atoms numbered as in the SMILES, hydrogens last, ±0.1 kcal/mol)

## C[C@H]1CCC[C@H](P(C)C)C1

conformer: shape | relative energy (kcal/mol)
- 1: C5-C6-P7-C8 168°; C1 on C2 equatorial; P7 on C6 axial | 0.00
- 2: C5-C6-P7-C8 -46°; C1 on C2 axial; P7 on C6 equatorial | 1.41
- 3: C5-C6-P7-C8 -80°; C1 on C2 axial; P7 on C6 equatorial | 1.43
- 4: C5-C6-P7-C8 69°; C1 on C2 equatorial; P7 on C6 axial | 2.84
- 5: C5-C6-P7-C8 -99°; C1 on C2 equatorial; P7 on C6 axial | 2.89

## C#CC1CCN(OC)CC1

- 1: C5-N6-O7-C8 -122°; C2 on C3 equatorial; O7 on N6 equatorial | 0.00
- 2: C5-N6-O7-C8 64°; C2 on C3 equatorial; O7 on N6 equatorial | 5.49
- 3: C5-N6-O7-C8 -105° | 6.60
- 4: C5-N6-O7-C8 103° | 7.27
- 5: C5-N6-O7-C8 -103° | 7.49

## O=C=C/C=C\[C@H]1CO1

- 1: C2-C3-C4-C5 -180°; C4-C5-C6-C7 -69° | 0.00
- 2: C2-C3-C4-C5 180°; C4-C5-C6-C7 87° | 1.46
- 3: C2-C3-C4-C5 -6°; C4-C5-C6-C7 -59° | 1.67
- 4: C2-C3-C4-C5 14°; C4-C5-C6-C7 63° | 2.02
- 5: C2-C3-C4-C5 5°; C4-C5-C6-C7 -122° | 2.83

## CC(=O)Nc1cc(C)c2ccccc2c1N

- 1: C1-C2-N4-C5 174°; C2-N4-C5-C6 -130°; C14-C15-N16-H29 14°; hydrogen bond N16-H···O3 1.90 Å | 0.00
- 2: C1-C2-N4-C5 -11°; C2-N4-C5-C6 -97°; C14-C15-N16-H29 -164° | 0.77
- 3: C1-C2-N4-C5 176°; C2-N4-C5-C6 3°; C14-C15-N16-H29 -59° | 0.97
- 4: C1-C2-N4-C5 -9°; C2-N4-C5-C6 -72°; C14-C15-N16-H29 36° | 1.44
- 5: C1-C2-N4-C5 -9°; C2-N4-C5-C6 -67°; C14-C15-N16-H29 165° | 1.46

## O=C(NC1CC1)c1ccc2ncc3cncnc3c2n1

- 1: O1-C2-N3-C4 2°; C2-N3-C4-C5 -143°; O1-C2-C7-C8 2° | 0.00
- 2: O1-C2-N3-C4 0°; C2-N3-C4-C5 -37°; O1-C2-C7-C8 0° | 1.74
- 3: O1-C2-N3-C4 -173°; C2-N3-C4-C5 136°; O1-C2-C7-C8 24° | 5.76

## N#CN(C(=O)[C@H](Cl)C(=O)c1ncon1)c1ocnc1C=O

- 1: C2-N3-C4-O5 170°; N3-C4-C6-Cl7 -98°; C4-C6-C8-O9 122°; C6-C8-C10-N11 -2°; C2-N3-C15-O16 110° | 0.00
- 2: C2-N3-C4-O5 -180°; N3-C4-C6-Cl7 -86°; C4-C6-C8-O9 119°; C6-C8-C10-N11 -12°; C2-N3-C15-O16 60° | 0.15
- 3: C2-N3-C4-O5 179°; N3-C4-C6-Cl7 -175°; C4-C6-C8-O9 24°; C6-C8-C10-N11 -175°; C2-N3-C15-O16 -76° | 0.80
- 4: C2-N3-C4-O5 176°; N3-C4-C6-Cl7 -81°; C4-C6-C8-O9 116°; C6-C8-C10-N11 175°; C2-N3-C15-O16 -66° | 1.33
- 5: C2-N3-C4-O5 174°; N3-C4-C6-Cl7 -83°; C4-C6-C8-O9 119°; C6-C8-C10-N11 -2°; C2-N3-C15-O16 -62° | 1.48